## Proton affinities of COCC=CC(O)N(C)C (computed, gas phase, 298.15 K, ±0.5 kcal/mol)

ion formed: atom | proton affinity (kcal/mol)
COCC=CC(O)[NH+](C)C: N | 237.1